# Bond strengths of C1CC2CCNCC2OCN1, computed (isolated molecules, 298.15 K, from a machine-learned potential, ±0.5 kcal/mol)

bond,radicals formed,bond dissociation enthalpy (kcal/mol)
C-H,[CH]1CC2CCNCC2OCN1 + [H],89.7
C-H,[CH]1CNCOC2CNCCC12 + [H],96.1
C-H,C1C[C]2CCNCC2OCN1 + [H],95.3
C-H,[CH]1CNCC2OCNCCC12 + [H],100.5
C-H,[CH]1CC2CCNCOC2CN1 + [H],92.1
N-H,C1CC2CCNCOC2C[N]1 + [H],94.0
C-H,[CH]1NCCC2CCNCOC12 + [H],91.8
C-H,C1CC2CCNC[C]2OCN1 + [H],96.2
C-H,[CH]1NCCC2CCNCC2O1 + [H],92.9
N-H,C1CC2CCNCC2OC[N]1 + [H],94.6